Calculated tautomers (gas phase, 298.15 K, from a machine-learned potential, ±1.7 kJ/mol):

tautomer A: tautomer B; ΔH (A to B) (kJ/mol); ΔG (A to B) (kJ/mol); B at equilibrium (%)
- CC1CCCC1=O: CC1CCC=C1O; 50.2; 50.8; <1
- CC1CCCC1=O: CC1=C(O)CCC1; 44.2; 42.8; <1
- CCC1CCCC1=O: CCC1=C(O)CCC1; 45.8; 44.8; <1
- CCC1CCCC1=O: CCC1CCC=C1O; 49.7; 50.7; <1
- COC1CCC(F)C1=O: COC1=C(O)C(F)CC1; 10.9; 9.5; 2
- COC1CCC(F)C1=O: COC1CCC(F)=C1O; 28.1; 27.9; <1
- COC1CCCC1=O: COC1=C(O)CCC1; 37.2; 35.8; <1
- COC1CCCC1=O: COC1CCC=C1O; 34.8; 35.4; <1
- COCC1CCCC1=O: COCC1=C(O)CCC1; 36.1; 35.7; <1
- COCC1CCCC1=O: COCC1CCC=C1O; 39.4; 41.6; <1
- CP(C)C1CCCC1=O: CP(C)C1CCC=C1O; 52.5; 52.5; <1
- CP(C)C1CCCC1=O: CP(C)C1=C(O)CCC1; 29.9; 29.4; <1
- CSC1CCCC1=O: CSC1=C(O)CCC1; 30.7; 29.2; <1
- CSC1CCCC1=O: CSC1CCC=C1O; 41.1; 41.7; <1
- NC(=O)C1CCCC1=O: N=C(O)C1CCC=C1O; 105.4; 107.1; <1
- NC(=O)C1CCCC1=O: NC(=O)C1=C(O)CCC1; 6.1; 3.8; 18
- NC(=O)C1CCCC1=O: N=C(O)C1CCCC1=O; 56.9; 58.6; <1
- NC(=O)C1CCCC1=O: NC(O)=C1CCC=C1O; 126.2; 123.9; <1
- NC1CCCC1=O: N=C1CCCC1O; 26.3; 27.2; <1
- NC1CCCC1=O: NC1=C(O)CCC1; 34.2; 33.3; <1
- NC1CCCC1=O: NC1=CCCC1O; 35.9; 36.0; <1
- NC1CCCC1=O: NC1CCC=C1O; 37.8; 39.2; <1
- O=C(O)C1CCCC1=O: O=C1CCCC1=C(O)O; 27.9; 29.7; <1
- O=C(O)C1CCCC1=O: O=C(O)C1CCC=C1O; 45.9; 44.6; <1
- O=C(O)C1CCCC1=O: OC1=CCCC1=C(O)O; 123.1; 119.4; <1
- O=C(O)C1CCCC1=O: O=C(O)C1=C(O)CCC1; -2.7; -1.9; 68
- O=C1CCCC1B(O)O: OB(O)C1CCC=C1O; 64.8; 63.8; <1
- O=C1CCCC1B(O)O: OB(O)C1=C(O)CCC1; 28.6; 28.5; <1
- O=C1CCCC1CCl: OC1=C(CCl)CCC1; 45.4; 42.6; <1
- O=C1CCCC1CCl: OC1=CCCC1CCl; 47.1; 47.9; <1